Enthalpies of isomers (calculated, isolated molecules, 298.15 K)

C7H11BO4 (±0.2 kcal/mol)

isomer: relative enthalpy (kcal/mol)
- O=C1OC[C@H](B(O)O)[C@H]1C1CC1: 0.0
- O=C1OC[C@H](B(O)O)[C@@H]1C1CC1: 1.7

C14H20N6O2 (±0.3 kcal/mol)

- O=C(O)[C@]1(Nc2ccc[nH]2)CCC[C@H](NCc2cn[nH]n2)C1: 0.0
- O=C(O)[C@]1(Nc2ccc[nH]2)CCC[C@@H](NCc2cn[nH]n2)C1: 1.7

C5H13NOSi (±0.4 kcal/mol)

- C=C(C)[SiH2]OCCN: 0.0
- C=CCCO[SiH2]CN: 6.1
- C[Si](C)(C)C/C=N\O: 14.4
- C=CC[C@](N)(O)C[SiH3]: 20.0
- C[Si](C)(C)[C@H]1C[N@@]1O: 40.9
- C/N=C(\[SiH3])CCOC: 41.9

C13H24BN3O4 (±0.3 kcal/mol)

- CC[C@H]1[C@H]2CCN(C=O)[C@H]2O[C@@]2(B(O)O)N[C@H](NC)C[C@@H]12: 0.0
- CC[C@H]1[C@H]2CCN(C=O)[C@@H]2O[C@]2(B(O)O)N[C@@H](NC)C[C@H]12: 4.6
- CC[C@H]1[C@H]2CCN(C=O)[C@@H]2O[C@@]2(B(O)O)N[C@H](NC)C[C@@H]12: 8.3
- CC[C@H]1[C@H]2CCN(C=O)[C@@H]2O[C@@]2(B(O)O)N[C@@H](NC)C[C@H]12: 12.1

C10H11ClFNO (±0.6 kcal/mol)

- N=C(CCCl)OCc1ccc(F)cc1: 0.0
- CO/C(Cc1ccc(F)cc1)=N/CCl: 7.2

C7H11N3OS2 (±0.6 kcal/mol)

- C[C@H]1CCS[C@H](Oc2ncsn2)N1: 0.0
- c1nc(CO[C@H]2NCCCS2)ns1: 9.2
- C[C@H](c1nnno1)C1CSCSC1: 38.2

C14H22N2 (±0.7 kcal/mol)

- CN(C)[C@@H]1CC[C@@H](c2ccc(N)cc2)CC1: 0.0
- c1ccc(NCC2CCCCCCC2)nc1: 2.5
- c1cnn(C[C@H]2CCC[C@H]3CCC[C@H]3C2)c1: 6.5
- CN(C)C1CCN(Cc2ccccc2)CC1: 13.9

C8H11NO2 (±0.5 kcal/mol)

- COCNc1cccc(O)c1: 0.0
- CC(=O)/C=N/C(=O)CC1CC1: 19.4
- C=C/C=C/OCC(=C)C(N)=O: 20.2
- C=C[C@H](CO)O/C=C\CC#N: 32.8